**Computed tautomeric equilibria (gas phase, 298.15 K, from a machine-learned potential, ±0.4 kcal/mol)**

tautomer A: tautomer B, ΔH (A to B) (kcal/mol), ΔG (A to B) (kcal/mol)
CCc1ncnn1C(F)(F)S(C)(=O)=O: CC=C1NC=NN1C(F)(F)S(C)(=O)=O, 25.0, 24.5
CCc1ncnn1C(F)(F)S(C)(=O)=O: CC=C1N=CNN1C(F)(F)S(C)(=O)=O, 31.0, 31.0
CCc1nn[nH]c1NO: CCc1n[nH][nH]c1=NO, 7.7, 8.2
CCc1nn[nH]c1NO: CCc1n[nH]nc1NO, -5.7, -5.5
CCc1nn[nH]c1NO: CCC1=C(N=O)NNN1, 41.3, 41.7
CCc1nn[nH]c1NO: CCc1[nH]nnc1NO, -2.0, -1.9